**Computed conformers of CNC[C@H]1[C@H](N)CN[C@H]1C (gas phase, atoms numbered as in the SMILES, hydrogens last, machine-learned potential, ±0.004 eV)**

{"conformer": "1", "shape": "C1-N2-C3-C4 -168°; N2-C3-C4-C5 -51°; C4-C5-N6-H19 66°; hydrogen bond N2-H···N8 2.27 Å", "relative_energy_ev": 0.000}
{"conformer": "2", "shape": "C1-N2-C3-C4 177°; N2-C3-C4-C5 63°; C4-C5-N6-H19 62°; hydrogen bond N6-H···N2 2.30 Å", "relative_energy_ev": 0.000}
{"conformer": "3", "shape": "C1-N2-C3-C4 73°; N2-C3-C4-C5 61°; C4-C5-N6-H19 62°; hydrogen bond N6-H···N2 2.29 Å", "relative_energy_ev": 0.023}
{"conformer": "4", "shape": "C1-N2-C3-C4 177°; N2-C3-C4-C5 64°; C4-C5-N6-H19 54°", "relative_energy_ev": 0.046}